Calculated vibrations (isolated molecules, harmonic)

CN(C)c1ncccc1[C@@H]1CO1, C9H12N2O

Frequencies (harmonic, cm-1): 73, 82, 104, 142, 174, 207, 246, 284, 296, 353, 377, 394, 493, 536, 570, 581, 617, 717, 793, 798, 832, 841, 922, 962, 983, 989, 1009, 1084, 1086, 1107, 1111, 1127, 1167, 1173, 1180, 1192, 1221, 1230, 1282, 1302, 1318, 1370, 1428, 1451, 1462, 1488, 1493, 1496, 1509, 1510, 1536, 1538, 1615, 1643, 2986, 3011, 3090, 3093, 3115, 3144, 3154, 3173, 3186, 3194, 3207, 3216
Zero-point energy: 527 kJ/mol
Entropy at 298.15 K (vibrations below 60 cm^-1 counted as 60): 432.2 J/(mol K)
Rotational constants (GHz): 1.194, 0.962, 0.570

C[Si](C)(C)[C@@H](C=O)Cc1ccc([N+](=O)[O-])cc1, C12H17NO3Si

Frequencies (harmonic, cm-1): 21, 32, 40, 49, 61, 96, 109, 140, 145, 159, 163, 175, 186, 200, 223, 227, 260, 269, 315, 336, 366, 398, 419, 504, 529, 600, 640, 644, 657, 682, 695, 704, 708, 725, 762, 768, 772, 821, 852, 861, 863, 868, 874, 881, 898, 973, 985, 988, 1001, 1036, 1097, 1122, 1128, 1134, 1198, 1206, 1236, 1292, 1294, 1300, 1321, 1337, 1348, 1370, 1386, 1422, 1450, 1457, 1460, 1460, 1469, 1472, 1477, 1488, 1534, 1583, 1648, 1654, 1749, 2928, 3022, 3027, 3028, 3029, 3048, 3107, 3109, 3110, 3112, 3113, 3115, 3116, 3175, 3204, 3234, 3234
Zero-point energy: 709 kJ/mol
Entropy at 298.15 K (vibrations below 60 cm^-1 counted as 60): 597.3 J/(mol K)
Rotational constants (GHz): 1.069, 0.171, 0.160